Conformers (calculated, gas phase, atoms numbered as in the SMILES, hydrogens last, from a machine-learned potential, ±0.1 kcal/mol)

CC(=O)OCNc1cccc(-c2ccccc2)c1

conformer,shape,energy above the lowest (kcal/mol)
1,C1-C2-O4-C5 -179°; C2-O4-C5-N6 70°; O4-C5-N6-C7 64°; C5-N6-C7-C8 -171°; C10-C11-C12-C13 39°,0.00
2,C1-C2-O4-C5 177°; C2-O4-C5-N6 -69°; O4-C5-N6-C7 -63°; C5-N6-C7-C8 -13°; C10-C11-C12-C13 -141°,0.13
3,C1-C2-O4-C5 -177°; C2-O4-C5-N6 70°; O4-C5-N6-C7 64°; C5-N6-C7-C8 13°; C10-C11-C12-C13 -38°,0.14
4,C1-C2-O4-C5 -178°; C2-O4-C5-N6 172°; O4-C5-N6-C7 -66°; C5-N6-C7-C8 -16°; C10-C11-C12-C13 40°,2.40
5,C1-C2-O4-C5 179°; C2-O4-C5-N6 -174°; O4-C5-N6-C7 66°; C5-N6-C7-C8 16°; C10-C11-C12-C13 39°,2.41

N#CC/C(CCCO)=N\O

conformer,shape,energy above the lowest (kcal/mol)
1,C2-C3-C4-C5 9°; C3-C4-C5-C6 75°; C4-C5-C6-C7 52°; C5-C6-C7-O8 53°; C6-C7-O8-H19 -75°,0.00
2,C2-C3-C4-C5 24°; C3-C4-C5-C6 63°; C4-C5-C6-C7 64°; C5-C6-C7-O8 -69°; C6-C7-O8-H19 84°,0.38
3,C2-C3-C4-C5 24°; C3-C4-C5-C6 62°; C4-C5-C6-C7 56°; C5-C6-C7-O8 -77°; C6-C7-O8-H19 170°,0.41
4,C2-C3-C4-C5 -104°; C3-C4-C5-C6 101°; C4-C5-C6-C7 -50°; C5-C6-C7-O8 -51°; C6-C7-O8-H19 167°,1.26

C=CC[C@@H]1CC[C@@H]1COC

conformer,shape,energy above the lowest (kcal/mol)
1,C1-C2-C3-C4 115°; C2-C3-C4-C5 -178°; C6-C7-C8-O9 -175°; C7-C8-O9-C10 180°,0.00
2,C1-C2-C3-C4 -124°; C2-C3-C4-C5 179°; C6-C7-C8-O9 -45°; C7-C8-O9-C10 180°,0.12
3,C1-C2-C3-C4 115°; C2-C3-C4-C5 -67°; C6-C7-C8-O9 -174°; C7-C8-O9-C10 179°,0.14
4,C1-C2-C3-C4 115°; C2-C3-C4-C5 -70°; C6-C7-C8-O9 -44°; C7-C8-O9-C10 179°,0.35
5,C1-C2-C3-C4 116°; C2-C3-C4-C5 -70°; C6-C7-C8-O9 73°; C7-C8-O9-C10 -180°,0.61